## Calculated geometry (gas phase, Å, at the energy minimum)

38
C13H17ClN2O3S2
C -1.45 0.02 3.56
H 0.91 0.46 -6.32
C 1.54 0.67 -3.02
C -0.31 -0.23 4.33
H -0.72 -1.60 -0.15
H 0.61 -1.28 -2.67
H -2.30 -1.00 6.25
C 0.84 -0.66 3.70
H 2.28 0.34 -2.29
C 2.04 0.72 -4.46
C -2.00 0.02 6.04
N -0.46 0.38 -0.54
Cl 0.15 1.71 6.14
H 1.19 1.66 -2.73
H 0.14 1.18 -0.42
H 2.66 1.60 -4.66
H -1.15 -0.26 -4.70
C -1.39 -0.14 2.18
C 0.35 -0.30 -3.07
H -2.30 0.68 6.85
C -0.08 -0.39 -4.56
O -2.00 -0.79 -2.07
O 1.29 -1.17 -0.16
C -0.18 -0.58 1.65
S -2.82 0.54 4.50
C -0.03 -0.81 0.16
H 0.25 1.64 -5.20
H 1.75 -1.22 0.69
H -2.23 0.06 1.53
C 0.75 0.68 -5.27
H 1.75 -0.85 4.27
H 2.65 -0.16 -4.68
S -1.02 0.25 -2.09
N 0.91 -0.84 2.38
H 0.04 -0.60 6.44
H 0.18 -1.38 -4.94
C -0.50 0.07 5.78
O -1.36 1.58 -2.48
SMILES: O=S(=O)(N[C@@H](O)c1cc2c(cn1)[C@@H](Cl)CS2)C1CCCC1

23
C9H11ClN2
C -0.65 0.78 1.92
H -1.48 2.90 0.73
C 0.96 -3.08 -1.18
H 1.01 3.35 -0.72
H -1.97 -1.42 -1.04
C -0.76 0.46 0.47
C -0.38 2.87 0.66
H -0.38 2.81 -1.36
C -0.38 -2.80 -1.40
H 1.81 -0.37 0.66
N 0.12 1.52 0.93
H -1.69 0.77 0.00
H -0.07 0.12 2.56
C -0.15 -0.76 -0.11
C -0.93 -1.64 -0.87
Cl 1.65 -4.52 -1.84
H -1.48 1.28 2.39
H 0.02 3.53 1.44
H -0.99 -3.48 -1.98
H 2.80 -2.45 -0.28
C 1.20 -1.06 0.09
N 0.00 3.38 -0.63
C 1.75 -2.22 -0.43
SMILES: NC[N@@]1C[C@@H]1c1ccc(Cl)cc1